Reaction enthalpies from bond strengths (computed, isolated molecules, 298.15 K, bond dissociation enthalpies in kcal/mol, machine-learned potential, ±0.6 kcal/mol)

C=CCCCC(Cl)CN + water (O) -> NCC(Cl)CCO + propene (C=CC); broken C-C in C=CCCCC(Cl)CN 74.6, O-H in water (O) 118.6; formed C-O in NCC(Cl)CCO 94.0, C-H in propene (C=CC) 87.4; ΔH 193.2 - 181.4 = 11.8 kcal/mol

CC(=O)Oc1cc2ccc(F)cc2o1 + methane (C) -> fluoromethane (CF) + CC(=O)Oc1cc2ccccc2o1; broken F-C in CC(=O)Oc1cc2ccc(F)cc2o1 126.1, C-H in methane (C) 104.7; formed F-C in fluoromethane (CF) 110.3, C-H in CC(=O)Oc1cc2ccccc2o1 113.2; ΔH 230.8 - 223.5 = 7.3 kcal/mol